## Enthalpies of isomers of C6H10N2O2 (calculated, isolated molecules, 298.15 K, machine-learned potential, ±0.2 kcal/mol)

isomer	relative enthalpy (kcal/mol)
CC(=O)NC/C=C\C(N)=O	0.0
CC(=O)NC/C=C/C(N)=O	1.7